Computed dissociation curves of C[C@@H](N)C(N)=O and 2-pyridone (O=c1cccc[nH]1), O···H (isolated molecules, molecules kept rigid in the shapes that they have in contact, zero with the same shapes far apart, from a machine-learned potential, ±0.4 kJ/mol)

distance (Å): energy (kJ/mol)
- 1.35: -26.4
- 1.55: -71.6
- 1.75: -81.2
- 1.95: -76.2
- 2.15: -66.1
- 2.45: -50.4
- 2.75: -37.4
- 3.25: -23.1
- 3.75: -14.8
- 4.75: -7.1
- 5.75: -3.8
- 7.75: -1.6